Computed tautomeric equilibria (gas phase, 298.15 K, from a machine-learned potential, ±0.5 kcal/mol)

| tautomer A | tautomer B | ΔH (A to B) (kcal/mol) | ΔG (A to B) (kcal/mol) | B at equilibrium (%) |
| --- | --- | --- | --- | --- |
| C=C(C)C1CCC=C1C(C)=O | C=C(C)C1CC=CC1C(C)=O | 3.7 | 3.8 | <1 |
| C=C(C)C1CCC=C1C(C)=O | C=C(C)C1CC=CC1=C(C)O | 6.5 | 7.0 | <1 |
| C=C(C)C1CCC=C1C(C)=O | C=C(O)C1C=CCC1C(=C)C | 15.2 | 16.0 | <1 |
| C=C(C)C1CCC=C1C(C)=O | C=C(O)C1=CCCC1C(=C)C | 10.5 | 11.2 | <1 |